## Conformers of NCc1ccc(CCO)c([N+](=O)[O-])c1 (computed, isolated molecules, atoms numbered as in the SMILES, hydrogens last, ±0.4 kJ/mol)

conformer,shape,ΔE (kJ/mol)
1,H15-N1-C2-C3 -173°; N1-C2-C3-C4 41°; C5-C6-C7-C8 78°; C6-C7-C8-O9 54°; C7-C8-O9-H25 35°; hydrogen bond O9-H···O12 2.00 Å,0.0
2,H15-N1-C2-C3 -173°; N1-C2-C3-C4 41°; C5-C6-C7-C8 -87°; C6-C7-C8-O9 63°; C7-C8-O9-H25 -72°,1.6
3,H15-N1-C2-C3 173°; N1-C2-C3-C4 -40°; C5-C6-C7-C8 87°; C6-C7-C8-O9 -179°; C7-C8-O9-H25 -71°,2.9
4,H15-N1-C2-C3 68°; N1-C2-C3-C4 -152°; C5-C6-C7-C8 99°; C6-C7-C8-O9 61°; C7-C8-O9-H25 61°,3.3
5,H15-N1-C2-C3 68°; N1-C2-C3-C4 44°; C5-C6-C7-C8 108°; C6-C7-C8-O9 180°; C7-C8-O9-H25 -69°,5.6